Computed geometry of CC(=O)C/C=C\C(=O)CC(C)=O, C9H12O3 (gas phase, Å, at the energy minimum)

Rotational constants (GHz): 1.576, 0.599, 0.548

24
C9H12O3
H 1.3533 0.1263 -2.7055
H 1.2106 2.2694 1.8555
C 0.1148 -1.6414 1.3451
H 1.1796 -1.6532 -2.6008
C 0.2903 2.0694 2.4059
O -1.2182 -1.5453 -3.2046
H -0.8023 1.5280 -2.6431
C 0.3434 -1.6905 0.0255
C -1.3847 0.6658 -2.3198
H -0.4011 2.8961 2.2783
C 0.9279 -0.5780 -0.7519
H 0.0435 -2.5676 -0.5334
H 0.5523 1.9503 3.4570
H -1.4876 0.7369 -1.2341
H -2.3678 0.6745 -2.7791
H -0.3541 -2.5037 1.8011
H 0.1350 -0.7037 3.2639
C 0.7968 -0.6943 -2.2560
H 1.4887 -0.2615 2.2366
C 0.4204 -0.4781 2.2338
C -0.6728 -0.6115 -2.6627
O 1.4450 0.3963 -0.2343
C -0.3079 0.8073 1.8536
O -1.3048 0.8086 1.1693